## Computed bond dissociation enthalpies (isolated molecules, 298.15 K, some bonds left out, ±2 kJ/mol)

### CC(OS(C)(=O)=O)C(N)=O

bond: radicals formed | bond dissociation enthalpy (kJ/mol)
C-C: methyl radical, [CH3] + CS(=O)(=O)O[CH]C(N)=O | 363
C-O: C[CH]C(N)=O + CS([O])(=O)=O | 348
O-S: CC([O])C(N)=O + C[S](=O)=O | 337
C-S: CC(O[S](=O)=O)C(N)=O + methyl radical, [CH3] | 333
C-C: C[CH]OS(C)(=O)=O + N[C]=O | 361
C-N: CC([C]=O)OS(C)(=O)=O + amino radical, [NH2] | 424
C-H: [CH2]C(OS(C)(=O)=O)C(N)=O + hydrogen atom, [H] | 431
C-H: C[C](OS(C)(=O)=O)C(N)=O + hydrogen atom, [H] | 391
C-H: [CH2]S(=O)(=O)OC(C)C(N)=O + hydrogen atom, [H] | 441
N-H: CC(OS(C)(=O)=O)C([NH])=O + hydrogen atom, [H] | 481

### CC(OS(C)(=O)=O)C1CO1

C-C: methyl radical, [CH3] + CS(=O)(=O)O[CH]C1CO1 | 374
C-O: C[CH]C1CO1 + CS([O])(=O)=O | 365
O-S: CC([O])C1CO1 + C[S](=O)=O | 349
C-S: CC(O[S](=O)=O)C1CO1 + methyl radical, [CH3] | 329
C-C: C[CH]OS(C)(=O)=O + [CH]1CO1 | 402
C-H: [CH2]C(OS(C)(=O)=O)C1CO1 + hydrogen atom, [H] | 433
C-H: C[C](OS(C)(=O)=O)C1CO1 + hydrogen atom, [H] | 404
C-H: [CH2]S(=O)(=O)OC(C)C1CO1 + hydrogen atom, [H] | 438
C-H: CC(OS(C)(=O)=O)[C]1CO1 + hydrogen atom, [H] | 433
C-H: CC(OS(C)(=O)=O)C1[CH]O1 + hydrogen atom, [H] | 438

### CC(OS(C)(=O)=O)S(C)=O

C-C: methyl radical, [CH3] + CS(=O)[CH]OS(C)(=O)=O | 381
C-O: C[CH]S(C)=O + CS([O])(=O)=O | 362
C-S: CC(O[S](=O)=O)S(C)=O + methyl radical, [CH3] | 334
C-S: C[CH]OS(C)(=O)=O + C[S]=O | 219
C-S: CC(OS(C)(=O)=O)[S]=O + methyl radical, [CH3] | 235
C-H: [CH2]C(OS(C)(=O)=O)S(C)=O + hydrogen atom, [H] | 424
C-H: C[C](OS(C)(=O)=O)S(C)=O + hydrogen atom, [H] | 410
C-H: [CH2]S(=O)C(C)OS(C)(=O)=O + hydrogen atom, [H] | 427

### CC(OS(C)(=O)=O)[Si](C)(C)C

C-C: methyl radical, [CH3] + C[Si](C)(C)[CH]OS(C)(=O)=O | 356
C-O: C[CH][Si](C)(C)C + CS([O])(=O)=O | 353
O-S: CC([O])[Si](C)(C)C + C[S](=O)=O | 302
C-S: CC(O[S](=O)=O)[Si](C)(C)C + methyl radical, [CH3] | 323
C-Si: C[CH]OS(C)(=O)=O + C[Si](C)C | 360
C-Si: CC(OS(C)(=O)=O)[Si](C)C + methyl radical, [CH3] | 389
C-H: [CH2]C(OS(C)(=O)=O)[Si](C)(C)C + hydrogen atom, [H] | 419
C-H: C[C](OS(C)(=O)=O)[Si](C)(C)C + hydrogen atom, [H] | 393
C-H: [CH2]S(=O)(=O)OC(C)[Si](C)(C)C + hydrogen atom, [H] | 436
C-H: [CH2][Si](C)(C)C(C)OS(C)(=O)=O + hydrogen atom, [H] | 424

### CC(OS(C)(=O)=O)c1ccc(N)cc1

C-C: methyl radical, [CH3] + CS(=O)(=O)O[CH]c1ccc(N)cc1 | 336
C-O: C[CH]c1ccc(N)cc1 + CS([O])(=O)=O | 330
O-S: CC([O])c1ccc(N)cc1 + C[S](=O)=O | 354
C-S: CC(O[S](=O)=O)c1ccc(N)cc1 + methyl radical, [CH3] | 329
C-C: C[CH]OS(C)(=O)=O + Nc1cc[c]cc1 | 438
C-N: CC(OS(C)(=O)=O)c1cc[c]cc1 + amino radical, [NH2] | 440
C-H: [CH2]C(OS(C)(=O)=O)c1ccc(N)cc1 + hydrogen atom, [H] | 431
C-H: C[C](OS(C)(=O)=O)c1ccc(N)cc1 + hydrogen atom, [H] | 377
C-H: [CH2]S(=O)(=O)OC(C)c1ccc(N)cc1 + hydrogen atom, [H] | 437
C-H: CC(OS(C)(=O)=O)c1[c]cc(N)cc1 + hydrogen atom, [H] | 471
C-H: CC(OS(C)(=O)=O)c1c[c]c(N)cc1 + hydrogen atom, [H] | 474
N-H: CC(OS(C)(=O)=O)c1ccc([NH])cc1 + hydrogen atom, [H] | 385

### CC(OS(C)(=O)=O)c1ccco1

C-C: methyl radical, [CH3] + CS(=O)(=O)O[CH]c1ccco1 | 340
C-O: C[CH]c1ccco1 + CS([O])(=O)=O | 312
O-S: CC([O])c1ccco1 + C[S](=O)=O | 352
C-S: CC(O[S](=O)=O)c1ccco1 + methyl radical, [CH3] | 330
C-C: C[CH]OS(C)(=O)=O + [c]1ccco1 | 466
C-H: [CH2]C(OS(C)(=O)=O)c1ccco1 + hydrogen atom, [H] | 435
C-H: C[C](OS(C)(=O)=O)c1ccco1 + hydrogen atom, [H] | 365
C-H: [CH2]S(=O)(=O)OC(C)c1ccco1 + hydrogen atom, [H] | 438
C-H: CC(OS(C)(=O)=O)c1[c]cco1 + hydrogen atom, [H] | 506
C-H: CC(OS(C)(=O)=O)c1c[c]co1 + hydrogen atom, [H] | 503
C-H: CC(OS(C)(=O)=O)c1cc[c]o1 + hydrogen atom, [H] | 502

### CC(OS(C)(=O)=O)c1ccncc1

C-C: methyl radical, [CH3] + CS(=O)(=O)O[CH]c1ccncc1 | 330
C-O: C[CH]c1ccncc1 + CS([O])(=O)=O | 319
O-S: CC([O])c1ccncc1 + C[S](=O)=O | 340
C-S: CC(O[S](=O)=O)c1ccncc1 + methyl radical, [CH3] | 324
C-C: C[CH]OS(C)(=O)=O + [c]1ccncc1 | 419
C-H: [CH2]C(OS(C)(=O)=O)c1ccncc1 + hydrogen atom, [H] | 432
C-H: C[C](OS(C)(=O)=O)c1ccncc1 + hydrogen atom, [H] | 365
C-H: [CH2]S(=O)(=O)OC(C)c1ccncc1 + hydrogen atom, [H] | 438
C-H: CC(OS(C)(=O)=O)c1[c]cncc1 + hydrogen atom, [H] | 472
C-H: CC(OS(C)(=O)=O)c1c[c]ncc1 + hydrogen atom, [H] | 449

### CCCCOS(C)(=O)=O

C-C: methyl radical, [CH3] + [CH2]CCOS(C)(=O)=O | 376
C-C: ethyl radical, [CH2]C + [CH2]COS(C)(=O)=O | 377
C-C: [CH2]CC + [CH2]OS(C)(=O)=O | 380
C-O: [CH2]CCC + CS([O])(=O)=O | 371
O-S: CCCC[O] + C[S](=O)=O | 341
C-S: CCCCO[S](=O)=O + methyl radical, [CH3] | 327
C-H: [CH2]CCCOS(C)(=O)=O + hydrogen atom, [H] | 426
C-H: C[CH]CCOS(C)(=O)=O + hydrogen atom, [H] | 415
C-H: CC[CH]COS(C)(=O)=O + hydrogen atom, [H] | 418
C-H: CCC[CH]OS(C)(=O)=O + hydrogen atom, [H] | 418
C-H: [CH2]S(=O)(=O)OCCCC + hydrogen atom, [H] | 440